Bonds broken and formed (calculated, gas phase, 298.15 K, bond dissociation enthalpies in kJ/mol, from a machine-learned potential, ±2 kJ/mol):

NC(=O)C1CC(F)CO1 + [H][H] → FC1CCOC1 + NC=O; broken C-C in NC(=O)C1CC(F)CO1 354.3, H-H in [H][H] 435.4; formed C-H in FC1CCOC1 395.7, C-H in NC=O 392.6; ΔH 789.7 - 788.3 = 1.4 kJ/mol